# Conformers (computed, isolated molecules, atoms numbered as in the SMILES, hydrogens last, ±0.004 eV)

## CP(C)/C=C/CBr

{"conformer": "1", "shape": "C1-P2-C4-C5 20°; C4-C5-C6-Br7 116°", "delta_e_ev": 0.000}
{"conformer": "2", "shape": "C1-P2-C4-C5 132°; C4-C5-C6-Br7 -115°", "delta_e_ev": 0.001}

## CC(C)(C)/C=C/C=C\c1ccc(N)cc1

{"conformer": "1", "shape": "C1-C2-C5-C6 0°; C5-C6-C7-C8 175°; C7-C8-C9-C10 144°; C11-C12-N13-H31 -157°", "delta_e_ev": 0.000}
{"conformer": "2", "shape": "C1-C2-C5-C6 -124°; C5-C6-C7-C8 -176°; C7-C8-C9-C10 -143°; C11-C12-N13-H31 -156°", "delta_e_ev": 0.000}
{"conformer": "3", "shape": "C1-C2-C5-C6 119°; C5-C6-C7-C8 -176°; C7-C8-C9-C10 38°; C11-C12-N13-H31 -157°", "delta_e_ev": 0.000}

## CC(C)(C)/C=C\C=C/c1ccc(N)cc1

{"conformer": "1", "shape": "C1-C2-C5-C6 -172°; C5-C6-C7-C8 168°; C7-C8-C9-C10 -35°; C11-C12-N13-H31 157°", "delta_e_ev": 0.000}
{"conformer": "2", "shape": "C1-C2-C5-C6 68°; C5-C6-C7-C8 172°; C7-C8-C9-C10 -37°; C11-C12-N13-H31 -156°", "delta_e_ev": 0.000}
{"conformer": "3", "shape": "C1-C2-C5-C6 125°; C5-C6-C7-C8 166°; C7-C8-C9-C10 146°; C11-C12-N13-H31 -157°", "delta_e_ev": 0.024}
{"conformer": "4", "shape": "C1-C2-C5-C6 -180°; C5-C6-C7-C8 -180°; C7-C8-C9-C10 93°; C11-C12-N13-H31 27°", "delta_e_ev": 0.093}
{"conformer": "5", "shape": "C1-C2-C5-C6 129°; C5-C6-C7-C8 74°; C7-C8-C9-C10 -152°; C11-C12-N13-H31 -156°", "delta_e_ev": 0.131}

## NC(=O)c1c[nH]c(-c2ccccc2)n1

{"conformer": "1", "shape": "H15-N1-C2-O3 0°; N1-C2-C4-C5 179°; N6-C7-C8-C9 -10°", "delta_e_ev": 0.000}
{"conformer": "2", "shape": "H15-N1-C2-O3 -10°; N1-C2-C4-C5 23°; N6-C7-C8-C9 -10°", "delta_e_ev": 0.312}